# Calculated proton affinity by substituent (isolated molecules, 298.15 K, ±0.5 kcal/mol)

substituent: molecule | product | proton affinity (kcal/mol)
trifluoromethoxy: N#CCCOC(F)(F)F | [NH+]#CCCOC(F)(F)F | 184.4
fluoro: N#CCCF | [NH+]#CCCF | 185.4
difluoromethyl: N#CCCC(F)F | [NH+]#CCCC(F)F | 188.8
4-(trifluoromethyl)phenyl: N#CCCc1ccc(C(F)(F)F)cc1 | [NH+]#CCCc1ccc(C(F)(F)F)cc1 | 189.2
4-pyridyl: N#CCCc1ccncc1 | [NH+]#CCCc1ccncc1 | 189.2
silyl: N#CCC[SiH3] | [NH+]#CCC[SiH3] | 190.4
isopropenyl: C=C(C)CCC#N | C=C(C)CCC#[NH+] | 192.4
benzyl: N#CCCCc1ccccc1 | [NH+]#CCCCc1ccccc1 | 197.8